# Geometry (computed, gas phase, Å, at the energy minimum)

21
C8H11ClO
C 0.5878 0.0751 0.4048
H -0.4402 -2.4633 -0.1619
H 1.5155 1.0676 2.7885
O 0.5979 -0.9072 1.1183
C -0.3000 -2.3930 -1.2290
H 1.1947 2.1022 0.5256
C 0.2882 -1.1835 -1.7702
C -0.9447 2.0162 0.5231
H -1.0707 3.0350 0.8857
Cl 1.3239 1.2487 -1.9825
H -1.0483 2.0263 -0.5606
C -0.6516 -3.4038 -2.0362
C 0.5524 1.4669 2.4773
H 0.3987 -1.1481 -2.8481
H -1.0948 -4.3059 -1.6424
H -0.2224 0.8496 2.9287
H -1.7451 1.4055 0.9422
H 0.4552 2.4819 2.8603
C 0.4186 1.4728 0.9644
C 0.6804 -0.0947 -1.0823
H -0.4955 -3.3481 -3.1056

Structure: C=C/C=C(/Cl)C(=O)C(C)C

21
C8H11ClO
H 2.1317 0.6055 -1.0110
C 2.0841 -0.6335 2.2375
Cl -0.2342 2.1264 -0.5122
H -4.0597 -0.9762 -1.8863
H -2.5553 1.7007 -1.8504
H -2.0014 -1.0738 -0.5392
H 1.4099 -0.5686 3.0896
H 1.4397 1.2008 1.3141
C 0.1983 -0.3781 0.6231
C 2.5013 0.0507 -0.1505
H 3.4773 0.4515 0.1191
C -3.8469 0.0608 -2.1084
C -2.7535 0.6628 -1.6198
H 3.0555 -0.2393 2.5329
C 1.5511 0.1487 1.0488
C -0.6882 0.4746 -0.2394
H -4.5465 0.5925 -2.7353
O -0.1798 -1.4927 0.9205
H 2.1973 -1.6854 1.9833
H 2.6287 -0.9930 -0.4384
C -1.8094 -0.0345 -0.7779

Structure: C=C/C=C(\Cl)C(=O)C(C)C